Computed geometry and vibrations (isolated molecules, Å, at the energy minimum):

**F[C@H]1CC[C@](Cl)(Br)c2nc(Cl)[nH]c21, C7H6BrCl2FN2**

Frequencies (harmonic, cm-1): 52, 76, 125, 134, 142, 204, 212, 263, 290, 318, 335, 411, 439, 448, 488, 511, 574, 611, 667, 697, 764, 788, 846, 920, 931, 969, 1002, 1048, 1084, 1123, 1176, 1188, 1232, 1252, 1310, 1352, 1378, 1381, 1388, 1441, 1459, 1477, 1483, 1525, 1636, 3058, 3063, 3076, 3117, 3127, 3664
Zero-point energy: 80.4 kcal/mol
Entropy at 298.15 K (vibrations below 60 cm^-1 counted as 60): 459.6 J/(mol K)
Rotational constants (GHz): 0.589, 0.353, 0.281

19
F[C@H]1CC[C@](Cl)(Br)c2nc(Cl)[nH]c21
H 1.204 -1.139 2.590
H -0.886 1.669 -2.209
C -0.670 1.720 -0.053
Cl 1.263 -3.900 1.746
C 0.754 -2.459 1.004
F 1.465 1.746 1.018
H -0.553 2.803 -0.038
C -0.531 -0.332 -1.532
N 0.274 -2.350 -0.202
C -0.308 1.175 -1.432
H 0.750 1.352 -1.631
C 0.359 -0.319 0.797
C 0.205 1.131 1.041
H -1.712 1.491 0.176
Cl 0.202 -0.948 -3.023
N 0.828 -1.276 1.668
C 0.032 -1.004 -0.338
H -0.209 1.338 2.028
Br -2.467 -0.699 -1.610

**F[C@H]1CC[C@@](F)(CNCCc2ccnc(Br)n2)C1, C12H16BrF2N3**

Frequencies (harmonic, cm-1): 6, 16, 20, 42, 73, 91, 137, 150, 156, 177, 234, 246, 306, 328, 332, 357, 382, 395, 405, 432, 448, 461, 490, 552, 651, 662, 711, 718, 780, 785, 801, 841, 850, 860, 872, 892, 902, 938, 966, 977, 998, 999, 1005, 1015, 1027, 1049, 1090, 1104, 1115, 1134, 1165, 1178, 1202, 1207, 1217, 1236, 1250, 1266, 1278, 1292, 1293, 1318, 1341, 1354, 1369, 1372, 1386, 1392, 1401, 1415, 1468, 1469, 1477, 1486, 1493, 1498, 1503, 1513, 1591, 1619, 2955, 2967, 3057, 3059, 3070, 3070, 3087, 3097, 3109, 3112, 3125, 3127, 3143, 3183, 3207, 3543
Zero-point energy: 172.9 kcal/mol
Entropy at 298.15 K (vibrations below 60 cm^-1 counted as 60): 559.8 J/(mol K)
Rotational constants (GHz): 0.640, 0.134, 0.128

34
F[C@H]1CC[C@@](F)(CNCCc2ccnc(Br)n2)C1
N -2.061 1.581 2.533
H -0.020 0.620 -1.460
C 2.662 -1.211 -1.919
H 1.129 -0.666 -3.360
H -1.160 -0.261 -2.482
C 1.331 -1.429 -2.610
Br -2.836 0.972 5.083
C -2.448 0.843 -0.329
H -2.090 -1.157 -0.421
N -1.551 -0.302 -0.384
C -0.642 -0.276 -1.511
H 1.065 -0.648 0.354
C 0.291 -1.463 -1.482
H 1.627 1.495 3.417
C -1.564 1.322 3.729
H 3.273 -1.655 0.117
H -0.925 2.384 -0.475
C 1.086 -1.599 -0.175
C -1.726 2.081 0.200
H 0.925 2.005 1.061
C 0.583 1.527 3.134
F 2.802 0.158 -1.648
H -3.258 0.605 0.358
H -2.440 2.904 0.259
H 1.335 -2.402 -3.100
C 0.197 1.811 1.835
C -1.167 1.825 1.565
N -0.297 1.274 4.108
C 2.513 -1.947 -0.603
H 3.525 -1.502 -2.513
F -0.507 -2.612 -1.650
H 2.613 -3.017 -0.795
H 0.626 -2.342 0.471
H -2.889 1.081 -1.307

**FC(F)(F)O[C@@H]1CC[C@H](F)CC1, C7H10F4O**

Frequencies (harmonic, cm-1): 23, 65, 75, 141, 195, 261, 293, 307, 382, 388, 449, 465, 500, 506, 630, 638, 678, 707, 787, 842, 859, 890, 931, 950, 985, 1007, 1055, 1086, 1089, 1116, 1155, 1174, 1185, 1226, 1246, 1281, 1309, 1334, 1339, 1353, 1378, 1393, 1399, 1401, 1404, 1439, 1478, 1489, 1496, 1515, 3038, 3041, 3052, 3061, 3065, 3076, 3103, 3104, 3114, 3119
Zero-point energy: 108.7 kcal/mol
Entropy at 298.15 K (vibrations below 60 cm^-1 counted as 60): 430.9 J/(mol K)
Rotational constants (GHz): 2.191, 0.465, 0.441

22
FC(F)(F)O[C@@H]1CC[C@H](F)CC1
C -0.842 -1.582 -1.307
H -1.688 -2.387 0.484
C -0.261 -0.297 -1.859
C 0.801 0.285 -0.929
C 1.181 2.225 1.711
H -0.574 1.211 0.445
H -1.080 0.416 -1.987
H 1.165 1.236 -1.313
F 0.063 2.484 2.406
O 1.276 0.948 1.347
H -2.228 -0.764 0.080
H -0.692 -0.666 2.027
F 2.217 2.529 2.472
H 1.650 -0.396 -0.862
H 0.160 -0.487 -2.845
C 0.230 0.472 0.463
F 1.169 3.066 0.664
C -1.354 -1.421 0.110
C -0.288 -0.833 1.030
H 0.549 -1.526 1.121
H -1.626 -1.965 -1.960
F 0.169 -2.550 -1.297

**FC(F)(F)O[C@@H]1CC[C@@H](F)CC1, C7H10F4O**

Frequencies (harmonic, cm-1): 30, 66, 84, 158, 173, 203, 327, 344, 381, 398, 451, 471, 528, 564, 623, 637, 681, 727, 774, 822, 870, 882, 890, 960, 977, 1028, 1046, 1050, 1064, 1132, 1139, 1179, 1185, 1201, 1234, 1271, 1309, 1330, 1364, 1368, 1376, 1386, 1392, 1411, 1418, 1432, 1476, 1484, 1489, 1499, 3055, 3055, 3058, 3060, 3080, 3094, 3105, 3107, 3112, 3117
Zero-point energy: 108.8 kcal/mol
Entropy at 298.15 K (vibrations below 60 cm^-1 counted as 60): 428.7 J/(mol K)
Rotational constants (GHz): 2.095, 0.510, 0.486

22
FC(F)(F)O[C@@H]1CC[C@@H](F)CC1
H -2.608 0.986 -0.016
C 0.683 1.423 -0.954
C 0.453 -0.469 0.685
C 0.643 -2.702 -0.068
C -0.758 1.814 -0.697
H 0.891 -0.944 1.562
F 1.809 -2.932 0.551
F -0.314 -3.136 0.766
H -1.682 -0.056 -1.090
C -1.602 0.639 -0.252
H 1.259 2.313 -1.205
C -0.988 -0.068 0.952
H 0.704 0.760 -1.821
O 0.488 -1.426 -0.416
H -1.574 -0.945 1.222
H -0.987 0.605 1.810
H -1.192 2.296 -1.573
F -0.773 2.775 0.325
H 1.344 1.411 1.095
F 0.605 -3.445 -1.161
C 1.292 0.718 0.254
H 2.306 0.386 0.033

**F[C@H]1CC[C@H]2[C@@H]3CCOCC[C@H]3[C@H]21, C11H17FO**

Frequencies (harmonic, cm-1): 74, 102, 148, 173, 202, 228, 264, 311, 377, 385, 404, 452, 479, 546, 561, 663, 666, 760, 780, 826, 843, 864, 870, 900, 913, 917, 949, 958, 992, 1015, 1031, 1043, 1055, 1084, 1091, 1128, 1131, 1161, 1166, 1186, 1191, 1213, 1224, 1236, 1252, 1270, 1290, 1292, 1308, 1311, 1325, 1335, 1339, 1350, 1369, 1374, 1378, 1393, 1401, 1416, 1435, 1480, 1483, 1495, 1501, 1505, 1516, 2995, 3016, 3017, 3036, 3047, 3049, 3050, 3059, 3067, 3068, 3081, 3081, 3092, 3098, 3106, 3108, 3118
Zero-point energy: 167.9 kcal/mol
Entropy at 298.15 K (vibrations below 60 cm^-1 counted as 60): 424.6 J/(mol K)
Rotational constants (GHz): 1.556, 0.610, 0.509

30
F[C@H]1CC[C@H]2[C@@H]3CCOCC[C@H]3[C@H]21
C 0.064 0.336 -0.998
C 0.460 1.800 -1.057
H 3.197 -0.601 -0.526
C -0.687 -0.192 0.242
H -0.285 0.255 1.154
C -0.630 2.652 -0.408
C 2.228 -2.071 0.799
C 0.745 -2.236 1.177
H -0.519 2.625 0.680
H 2.537 -2.880 0.135
C 1.038 -0.859 -0.884
H -2.677 -0.550 1.019
H -0.665 -2.256 -0.528
H 2.907 -2.049 1.649
C -0.013 -1.573 0.017
H -2.385 1.848 1.220
H 1.394 1.985 -0.526
H -2.561 -0.485 -0.740
H -0.581 0.123 -1.854
C -2.591 1.435 0.226
H 0.479 -3.283 1.311
C -2.189 -0.035 0.185
H 1.321 -1.347 -1.817
F 2.146 0.281 0.933
H 0.535 -1.719 2.114
H 0.602 2.106 -2.095
C 2.267 -0.773 0.013
H -3.659 1.537 0.036
H -0.535 3.691 -0.724
O -1.945 2.234 -0.754